Computed heats of reaction (gas phase, 298.15 K, ±0.6 kcal/mol):

{"reaction": "OCC1CC(O)COO1 = OCC1C=CCOO1 + O (water)", "reaction_enthalpy_kcal_per_mol": 10.3, "gibbs_energy_of_reaction_kcal_per_mol": -1.0}